## Calculated electron affinities of radicals (gas phase, 298.15 K, machine-learned potential, ±0.6 kcal/mol)

radical: anion, electron affinity (kcal/mol)
- [NH]c1ccc(C=COP(=O)(O)O)cc1: [NH-]c1ccc(C=COP(=O)(O)O)cc1, 52.3
- Nc1ccc(C=COP([O])(=O)O)cc1: Nc1ccc(C=COP(=O)([O-])O)cc1, 86.9
- [O]P(=O)(O)OC=CC(=O)O: O=C(O)C=COP(=O)([O-])O, 116.2